# Conformers, computed (gas phase, atoms numbered as in the SMILES, hydrogens last, ±0.4 kJ/mol)

## N[C@H](CS)CC=O

conformer	shape	energy above the lowest (kJ/mol)
1	H8-N1-C2-C3 -170°; N1-C2-C3-S4 62°; C2-C3-S4-H13 65°; N1-C2-C5-C6 -66°; C2-C5-C6-O7 -2°	0.00
2	H8-N1-C2-C3 -175°; N1-C2-C3-S4 -63°; C2-C3-S4-H13 48°; N1-C2-C5-C6 -65°; C2-C5-C6-O7 3°; hydrogen bond N1-H···O7 2.29 Å	1.82
3	H8-N1-C2-C3 -173°; N1-C2-C3-S4 176°; C2-C3-S4-H13 -65°; N1-C2-C5-C6 -66°; C2-C5-C6-O7 0°	2.24
4	H8-N1-C2-C3 -59°; N1-C2-C3-S4 60°; C2-C3-S4-H13 67°; N1-C2-C5-C6 61°; C2-C5-C6-O7 0°	4.78
5	H8-N1-C2-C3 61°; N1-C2-C3-S4 -61°; C2-C3-S4-H13 76°; N1-C2-C5-C6 -164°; C2-C5-C6-O7 1°	5.82

## N[C@H](CS)CCO

conformer	shape	energy above the lowest (kJ/mol)
1	H8-N1-C2-C3 53°; N1-C2-C3-S4 -58°; C2-C3-S4-H13 -71°; N1-C2-C5-C6 -62°; C2-C5-C6-O7 71°; hydrogen bond O7-H···N1 2.00 Å	0.00
2	H8-N1-C2-C3 -54°; N1-C2-C3-S4 63°; C2-C3-S4-H13 64°; N1-C2-C5-C6 62°; C2-C5-C6-O7 -64°; hydrogen bond O7-H···N1 1.98 Å	0.96
3	H8-N1-C2-C3 59°; N1-C2-C3-S4 64°; C2-C3-S4-H13 -155°; N1-C2-C5-C6 -62°; C2-C5-C6-O7 69°; hydrogen bond O7-H···N1 2.00 Å	4.44
4	H8-N1-C2-C3 -51°; N1-C2-C3-S4 63°; C2-C3-S4-H13 65°; N1-C2-C5-C6 -55°; C2-C5-C6-O7 -55°	9.44
5	H8-N1-C2-C3 -69°; N1-C2-C3-S4 -65°; C2-C3-S4-H13 46°; N1-C2-C5-C6 175°; C2-C5-C6-O7 56°	12.28